A relaxed molecule: calculated positions (bohr); atoms in no particular order

atom x y z
H1 -1.885 0.861 -2.620
C2 1.459 0.511 1.934
N3 -4.681 1.149 6.961
H4 3.053 0.333 0.668
C5 3.190 -1.782 -5.428
C6 1.278 2.597 3.517
C7 -2.394 -1.168 3.658
C8 -0.254 0.625 -3.826
C9 -2.540 0.937 5.205
C10 0.446 2.534 -5.481
O11 -6.226 -0.569 6.979
N12 2.417 2.385 -7.055
H13 2.725 4.034 3.469
H14 -0.760 -5.396 1.222
H15 -0.634 4.268 -5.558
C16 0.519 -3.734 -2.091
C17 -0.226 -3.631 0.331
H18 -0.937 4.438 6.424
H19 4.336 -3.476 -5.492
H20 5.324 0.134 -8.300
C21 -0.745 2.841 5.172
H22 -3.845 -2.601 3.773
O23 -4.786 3.030 8.295
C24 3.743 0.242 -7.007
C25 -0.388 -1.381 1.961
C26 1.160 -1.600 -3.758
H27 0.657 -5.587 -2.953

SMILES: O=[N+]([O-])c1cccc(/C=C\c2ccncc2)c1